Calculated enthalpies of homolysis (isolated molecules, 298.15 K, some bonds left out, ±0.5 kcal/mol)

**C[Si](C)(C)CC(=O)ON=CCC#N**

{"bond": "N-O", "radicals_formed": "C[Si](C)(C)CC([O])=O + [N]=CCC#N", "enthalpy_of_homolysis_kcal_per_mol": 50.7}
{"bond": "C-O", "radicals_formed": "C[Si](C)(C)C[C]=O + N#CCC=N[O]", "enthalpy_of_homolysis_kcal_per_mol": 73.3}
{"bond": "C-H", "radicals_formed": "C[Si](C)(C)CC(=O)ON=C[CH]C#N + hydrogen atom, [H]", "enthalpy_of_homolysis_kcal_per_mol": 82.5}
{"bond": "C-C", "radicals_formed": "[CH]=NOC(=O)C[Si](C)(C)C + [CH2]C#N", "enthalpy_of_homolysis_kcal_per_mol": 87.4}
{"bond": "C-Si", "radicals_formed": "C[Si](C)C + [CH2]C(=O)ON=CCC#N", "enthalpy_of_homolysis_kcal_per_mol": 91.0}
{"bond": "C-Si", "radicals_formed": "methyl radical, [CH3] + C[Si](C)CC(=O)ON=CCC#N", "enthalpy_of_homolysis_kcal_per_mol": 93.1}
{"bond": "C-C", "radicals_formed": "[CH2][Si](C)(C)C + N#CCC=NO[C]=O", "enthalpy_of_homolysis_kcal_per_mol": 94.0}
{"bond": "C-H", "radicals_formed": "C[Si](C)(C)[CH]C(=O)ON=CCC#N + hydrogen atom, [H]", "enthalpy_of_homolysis_kcal_per_mol": 96.8}
{"bond": "C-H", "radicals_formed": "[CH2][Si](C)(C)CC(=O)ON=CCC#N + hydrogen atom, [H]", "enthalpy_of_homolysis_kcal_per_mol": 101.4}
{"bond": "C-C", "radicals_formed": "[CH2]C=NOC(=O)C[Si](C)(C)C + [C]#N", "enthalpy_of_homolysis_kcal_per_mol": 104.5}
{"bond": "C-H", "radicals_formed": "C[Si](C)(C)CC(=O)ON=[C]CC#N + hydrogen atom, [H]", "enthalpy_of_homolysis_kcal_per_mol": 105.7}

**CC(=O)OCC=CCOC(C)=O**

{"bond": "C-O", "radicals_formed": "CC([O])=O + [CH2]C=CCOC(C)=O", "enthalpy_of_homolysis_kcal_per_mol": 73.5}
{"bond": "C-H", "radicals_formed": "CC(=O)O[CH]C=CCOC(C)=O + hydrogen atom, [H]", "enthalpy_of_homolysis_kcal_per_mol": 84.2}
{"bond": "C-C", "radicals_formed": "methyl radical, [CH3] + CC(=O)OCC=CCO[C]=O", "enthalpy_of_homolysis_kcal_per_mol": 94.0}
{"bond": "C-H", "radicals_formed": "[CH2]C(=O)OCC=CCOC(C)=O + hydrogen atom, [H]", "enthalpy_of_homolysis_kcal_per_mol": 98.8}
{"bond": "C-O", "radicals_formed": "acetyl radical, C[C]=O + CC(=O)OCC=CC[O]", "enthalpy_of_homolysis_kcal_per_mol": 100.2}
{"bond": "C-C", "radicals_formed": "[CH2]OC(C)=O + [CH]=CCOC(C)=O", "enthalpy_of_homolysis_kcal_per_mol": 100.4}
{"bond": "C-H", "radicals_formed": "CC(=O)OC[C]=CCOC(C)=O + hydrogen atom, [H]", "enthalpy_of_homolysis_kcal_per_mol": 110.2}

**O=[N+]([O-])OCCCCBr**

{"bond": "N-O", "radicals_formed": "O=[N+][O-] + [O]CCCCBr", "enthalpy_of_homolysis_kcal_per_mol": 41.6}
{"bond": "C-Br", "radicals_formed": "[CH2]CCCO[N+](=O)[O-] + bromine atom, [Br]", "enthalpy_of_homolysis_kcal_per_mol": 71.2}
{"bond": "C-O", "radicals_formed": "[O][N+](=O)[O-] + [CH2]CCCBr", "enthalpy_of_homolysis_kcal_per_mol": 83.3}
{"bond": "C-C", "radicals_formed": "[CH2]CO[N+](=O)[O-] + [CH2]CBr", "enthalpy_of_homolysis_kcal_per_mol": 88.3}
{"bond": "C-C", "radicals_formed": "[CH2]CCO[N+](=O)[O-] + [CH2]Br", "enthalpy_of_homolysis_kcal_per_mol": 90.2}
{"bond": "C-C", "radicals_formed": "[CH2]O[N+](=O)[O-] + [CH2]CCBr", "enthalpy_of_homolysis_kcal_per_mol": 90.6}
{"bond": "C-H", "radicals_formed": "O=[N+]([O-])OCC[CH]CBr + hydrogen atom, [H]", "enthalpy_of_homolysis_kcal_per_mol": 96.8}
{"bond": "C-H", "radicals_formed": "O=[N+]([O-])OCCC[CH]Br + hydrogen atom, [H]", "enthalpy_of_homolysis_kcal_per_mol": 98.4}
{"bond": "C-H", "radicals_formed": "O=[N+]([O-])OC[CH]CCBr + hydrogen atom, [H]", "enthalpy_of_homolysis_kcal_per_mol": 100.3}

**NC(=O)c1cnc(CO)nc1**

{"bond": "C-H", "radicals_formed": "NC(=O)c1cnc([CH]O)nc1 + hydrogen atom, [H]", "enthalpy_of_homolysis_kcal_per_mol": 78.6}
{"bond": "C-O", "radicals_formed": "[CH2]c1ncc(C(N)=O)cn1 + hydroxyl radical, [OH]", "enthalpy_of_homolysis_kcal_per_mol": 85.1}
{"bond": "C-N", "radicals_formed": "amino radical, [NH2] + O=[C]c1cnc(CO)nc1", "enthalpy_of_homolysis_kcal_per_mol": 99.1}
{"bond": "C-C", "radicals_formed": "NC(=O)c1cn[c]nc1 + [CH2]O", "enthalpy_of_homolysis_kcal_per_mol": 100.6}
{"bond": "C-C", "radicals_formed": "N[C]=O + OCc1nc[c]cn1", "enthalpy_of_homolysis_kcal_per_mol": 101.5}
{"bond": "C-H", "radicals_formed": "NC(=O)c1[c]nc(CO)nc1 + hydrogen atom, [H]", "enthalpy_of_homolysis_kcal_per_mol": 104.3}
{"bond": "O-H", "radicals_formed": "NC(=O)c1cnc(C[O])nc1 + hydrogen atom, [H]", "enthalpy_of_homolysis_kcal_per_mol": 109.4}
{"bond": "N-H", "radicals_formed": "[NH]C(=O)c1cnc(CO)nc1 + hydrogen atom, [H]", "enthalpy_of_homolysis_kcal_per_mol": 111.1}

**C=CC(OCC=CC(=O)O)c1ccccc1**

{"bond": "C-O", "radicals_formed": "C=C[CH]c1ccccc1 + [O]CC=CC(=O)O", "enthalpy_of_homolysis_kcal_per_mol": 65.3}
{"bond": "C-O", "radicals_formed": "C=CC([O])c1ccccc1 + [CH2]C=CC(=O)O", "enthalpy_of_homolysis_kcal_per_mol": 70.6}
{"bond": "C-H", "radicals_formed": "C=CC(O[CH]C=CC(=O)O)c1ccccc1 + hydrogen atom, [H]", "enthalpy_of_homolysis_kcal_per_mol": 77.7}
{"bond": "C-H", "radicals_formed": "C=C[C](OCC=CC(=O)O)c1ccccc1 + hydrogen atom, [H]", "enthalpy_of_homolysis_kcal_per_mol": 78.0}
{"bond": "C-C", "radicals_formed": "vinyl radical, [CH]=C + O=C(O)C=CCO[CH]c1ccccc1", "enthalpy_of_homolysis_kcal_per_mol": 85.7}
{"bond": "C-C", "radicals_formed": "C=C[CH]OCC=CC(=O)O + phenyl radical, [c]1ccccc1", "enthalpy_of_homolysis_kcal_per_mol": 86.2}
{"bond": "C-C", "radicals_formed": "[CH2]OC(C=C)c1ccccc1 + [CH]=CC(=O)O", "enthalpy_of_homolysis_kcal_per_mol": 100.2}
{"bond": "C-C", "radicals_formed": "[CH]=CCOC(C=C)c1ccccc1 + O=[C]O", "enthalpy_of_homolysis_kcal_per_mol": 105.9}
{"bond": "C-O", "radicals_formed": "C=CC(OCC=C[C]=O)c1ccccc1 + hydroxyl radical, [OH]", "enthalpy_of_homolysis_kcal_per_mol": 108.4}
{"bond": "O-H", "radicals_formed": "C=CC(OCC=CC([O])=O)c1ccccc1 + hydrogen atom, [H]", "enthalpy_of_homolysis_kcal_per_mol": 109.4}
{"bond": "C-H", "radicals_formed": "C=[C]C(OCC=CC(=O)O)c1ccccc1 + hydrogen atom, [H]", "enthalpy_of_homolysis_kcal_per_mol": 110.2}
{"bond": "C-H", "radicals_formed": "C=CC(OC[C]=CC(=O)O)c1ccccc1 + hydrogen atom, [H]", "enthalpy_of_homolysis_kcal_per_mol": 111.3}
{"bond": "C-H", "radicals_formed": "[CH]=CC(OCC=CC(=O)O)c1ccccc1 + hydrogen atom, [H]", "enthalpy_of_homolysis_kcal_per_mol": 111.3}
{"bond": "C-H", "radicals_formed": "C=CC(OCC=CC(=O)O)c1c[c]ccc1 + hydrogen atom, [H]", "enthalpy_of_homolysis_kcal_per_mol": 112.3}
{"bond": "C-H", "radicals_formed": "C=CC(OCC=CC(=O)O)c1[c]cccc1 + hydrogen atom, [H]", "enthalpy_of_homolysis_kcal_per_mol": 112.7}
{"bond": "C-H", "radicals_formed": "C=CC(OCC=CC(=O)O)c1cc[c]cc1 + hydrogen atom, [H]", "enthalpy_of_homolysis_kcal_per_mol": 112.9}
{"bond": "C-H", "radicals_formed": "C=CC(OCC=[C]C(=O)O)c1ccccc1 + hydrogen atom, [H]", "enthalpy_of_homolysis_kcal_per_mol": 113.7}

**CON1CCC(C=O)CC1**

{"bond": "C-O", "radicals_formed": "methyl radical, [CH3] + [O]N1CCC(C=O)CC1", "enthalpy_of_homolysis_kcal_per_mol": 54.8}
{"bond": "N-O", "radicals_formed": "methoxy radical, C[O] + O=CC1CC[N]CC1", "enthalpy_of_homolysis_kcal_per_mol": 56.1}
{"bond": "C-C", "radicals_formed": "CON1CC[CH]CC1 + formyl radical, [CH]=O", "enthalpy_of_homolysis_kcal_per_mol": 82.7}
{"bond": "C-H", "radicals_formed": "CON1CC[C](C=O)CC1 + hydrogen atom, [H]", "enthalpy_of_homolysis_kcal_per_mol": 87.2}
{"bond": "C-H", "radicals_formed": "CON1CCC([C]=O)CC1 + hydrogen atom, [H]", "enthalpy_of_homolysis_kcal_per_mol": 89.3}
{"bond": "C-H", "radicals_formed": "CON1[CH]CC(C=O)CC1 + hydrogen atom, [H]", "enthalpy_of_homolysis_kcal_per_mol": 94.9}
{"bond": "C-H", "radicals_formed": "[CH2]ON1CCC(C=O)CC1 + hydrogen atom, [H]", "enthalpy_of_homolysis_kcal_per_mol": 96.6}
{"bond": "C-H", "radicals_formed": "CON1C[CH]C(C=O)CC1 + hydrogen atom, [H]", "enthalpy_of_homolysis_kcal_per_mol": 100.6}